Bond dissociation enthalpy by substituent, calculated (isolated molecules, 298.15 K, from a machine-learned potential, ±0.5 kcal/mol)

substituent      molecule                            product                                     bond dissociation enthalpy (kcal/mol)
cyclopropyl      O=C(CC1CC1)Nc1cccc(C2CC2)c1         O=C(CC1CC1)[N]c1cccc(C2CC2)c1 + [H]         96.2
aminomethyl      NCc1cccc(NC(=O)CC2CC2)c1            NCc1cccc([N]C(=O)CC2CC2)c1 + [H]            96.2
methylthio       CSc1cccc(NC(=O)CC2CC2)c1            CSc1cccc([N]C(=O)CC2CC2)c1 + [H]            96.5
tert-butyl       CC(C)(C)c1cccc(NC(=O)CC2CC2)c1      CC(C)(C)c1cccc([N]C(=O)CC2CC2)c1 + [H]      96.6
isopropyl        CC(C)c1cccc(NC(=O)CC2CC2)c1         CC(C)c1cccc([N]C(=O)CC2CC2)c1 + [H]         96.7
methoxy          COc1cccc(NC(=O)CC2CC2)c1            COc1cccc([N]C(=O)CC2CC2)c1 + [H]            96.9
H                O=C(CC1CC1)Nc1ccccc1                O=C(CC1CC1)[N]c1ccccc1 + [H]                96.9
methyl           Cc1cccc(NC(=O)CC2CC2)c1             Cc1cccc([N]C(=O)CC2CC2)c1 + [H]             96.9
ethyl            CCc1cccc(NC(=O)CC2CC2)c1            CCc1cccc([N]C(=O)CC2CC2)c1 + [H]            96.9
dimethylamino    CN(C)c1cccc(NC(=O)CC2CC2)c1         CN(C)c1cccc([N]C(=O)CC2CC2)c1 + [H]         97.0
amino            Nc1cccc(NC(=O)CC2CC2)c1             Nc1cccc([N]C(=O)CC2CC2)c1 + [H]             97.1
hydroxymethyl    O=C(CC1CC1)Nc1cccc(CO)c1            O=C(CC1CC1)[N]c1cccc(CO)c1 + [H]            97.4
vinyl            C=Cc1cccc(NC(=O)CC2CC2)c1           C=Cc1cccc([N]C(=O)CC2CC2)c1 + [H]           97.4
acetoxy          CC(=O)Oc1cccc(NC(=O)CC2CC2)c1       CC(=O)Oc1cccc([N]C(=O)CC2CC2)c1 + [H]       97.5
hydroxy          O=C(CC1CC1)Nc1cccc(O)c1             O=C(CC1CC1)[N]c1cccc(O)c1 + [H]             97.6
carboxy          O=C(CC1CC1)Nc1cccc(C(=O)O)c1        O=C(CC1CC1)[N]c1cccc(C(=O)O)c1 + [H]        97.8
ethynyl          C#Cc1cccc(NC(=O)CC2CC2)c1           C#Cc1cccc([N]C(=O)CC2CC2)c1 + [H]           98.0
mercapto         O=C(CC1CC1)Nc1cccc(S)c1             O=C(CC1CC1)[N]c1cccc(S)c1 + [H]             98.1
fluoro           O=C(CC1CC1)Nc1cccc(F)c1             O=C(CC1CC1)[N]c1cccc(F)c1 + [H]             98.1
methylsulfonyl   CS(=O)(=O)c1cccc(NC(=O)CC2CC2)c1    CS(=O)(=O)c1cccc([N]C(=O)CC2CC2)c1 + [H]    98.1
chloro           O=C(CC1CC1)Nc1cccc(Cl)c1            O=C(CC1CC1)[N]c1cccc(Cl)c1 + [H]            98.1
carbamoyl        NC(=O)c1cccc(NC(=O)CC2CC2)c1        NC(=O)c1cccc([N]C(=O)CC2CC2)c1 + [H]        98.1
bromo            O=C(CC1CC1)Nc1cccc(Br)c1            O=C(CC1CC1)[N]c1cccc(Br)c1 + [H]            98.1
acetamido        CC(=O)Nc1cccc(NC(=O)CC2CC2)c1       CC(=O)Nc1cccc([N]C(=O)CC2CC2)c1 + [H]       98.3
acetyl           CC(=O)c1cccc(NC(=O)CC2CC2)c1        CC(=O)c1cccc([N]C(=O)CC2CC2)c1 + [H]        98.4
methoxycarbonyl  COC(=O)c1cccc(NC(=O)CC2CC2)c1       COC(=O)c1cccc([N]C(=O)CC2CC2)c1 + [H]       98.5
trifluoromethyl  O=C(CC1CC1)Nc1cccc(C(F)(F)F)c1      O=C(CC1CC1)[N]c1cccc(C(F)(F)F)c1 + [H]      98.7
formyl           O=Cc1cccc(NC(=O)CC2CC2)c1           O=Cc1cccc([N]C(=O)CC2CC2)c1 + [H]           98.8
cyano            N#Cc1cccc(NC(=O)CC2CC2)c1           N#Cc1cccc([N]C(=O)CC2CC2)c1 + [H]           99.3
nitro            O=C(CC1CC1)Nc1cccc([N+](=O)[O-])c1  O=C(CC1CC1)[N]c1cccc([N+](=O)[O-])c1 + [H]  99.7

substituent    molecule       product                 bond dissociation enthalpy (kcal/mol)
hydroxymethyl  C=CCPCO        C=C[CH]PCO + [H]        84.5
H              C=CCP          C=C[CH]P + [H]          84.9
methyl         C=CCPC         C=C[CH]PC + [H]         85.0
isopropyl      C=CCPC(C)C     C=C[CH]PC(C)C + [H]     85.1
4-pyridyl      C=CCPc1ccncc1  C=C[CH]Pc1ccncc1 + [H]  85.4
formyl         C=CCPC=O       C=C[CH]PC=O + [H]       85.8

substituent         molecule                   product                             bond dissociation enthalpy (kcal/mol)
bromo               C=CCCC(C)Br                C=CC[CH]C(C)Br + [H]                96.6
dimethylphosphoryl  C=CCCC(C)P(C)(C)=O         C=CC[CH]C(C)P(C)(C)=O + [H]         96.9
methylsulfonyl      C=CCCC(C)S(C)(=O)=O        C=CC[CH]C(C)S(C)(=O)=O + [H]        97.4
tert-butyl          C=CCCC(C)C(C)(C)C          C=CC[CH]C(C)C(C)(C)C + [H]          97.6
mercapto            C=CCCC(C)S                 C=CC[CH]C(C)S + [H]                 98.0
methylthio          C=CCCC(C)SC                C=CC[CH]C(C)SC + [H]                98.0
isopropyl           C=CCCC(C)C(C)C             C=CC[CH]C(C)C(C)C + [H]             98.6
formyl              C=CCCC(C)C=O               C=CC[CH]C(C)C=O + [H]               98.6
ethyl               C=CCCC(C)CC                C=CC[CH]C(C)CC + [H]                98.7
aminomethyl         C=CCCC(C)CN                C=CC[CH]C(C)CN + [H]                98.9
benzyl              C=CCCC(C)Cc1ccccc1         C=CC[CH]C(C)Cc1ccccc1 + [H]         98.9
dimethylamino       C=CCCC(C)N(C)C             C=CC[CH]C(C)N(C)C + [H]             99.0
chloro              C=CCCC(C)Cl                C=CC[CH]C(C)Cl + [H]                99.0
hydroxymethyl       C=CCCC(C)CO                C=CC[CH]C(C)CO + [H]                99.1
H                   C=CCCCC                    C=CC[CH]CC + [H]                    99.3
methyl              C=CCCC(C)C                 C=CC[CH]C(C)C + [H]                 99.4
cyclopropyl         C=CCCC(C)C1CC1             C=CC[CH]C(C)C1CC1 + [H]             99.4
carbamoyl           C=CCCC(C)C(N)=O            C=CC[CH]C(C)C(N)=O + [H]            99.4
phenyl              C=CCCC(C)c1ccccc1          C=CC[CH]C(C)c1ccccc1 + [H]          99.5
vinyl               C=CCCC(C)C=C               C=CC[CH]C(C)C=C + [H]               99.5
hydroxy             C=CCCC(C)O                 C=CC[CH]C(C)O + [H]                 99.6
acetyl              C=CCCC(C)C(C)=O            C=CC[CH]C(C)C(C)=O + [H]            99.6
hydroperoxy         C=CCCC(C)OO                C=CC[CH]C(C)OO + [H]                99.6
azidocarbonyl       C=CCCC(C)C(=O)N=[N+]=[N-]  C=CC[CH]C(C)C(=O)N=[N+]=[N-] + [H]  99.8
acetamido           C=CCCC(C)NC(C)=O           C=CC[CH]C(C)NC(C)=O + [H]           99.8
methoxycarbonyl     C=CCCC(C)C(=O)OC           C=CC[CH]C(C)C(=O)OC + [H]           99.8
nitro               C=CCCC(C)[N+](=O)[O-]      C=CC[CH]C(C)[N+](=O)[O-] + [H]      99.9
trifluoromethyl     C=CCCC(C)C(F)(F)F          C=CC[CH]C(C)C(F)(F)F + [H]          100.1
carboxy             C=CCCC(C)C(=O)O            C=CC[CH]C(C)C(=O)O + [H]            100.1
nitrosooxy          C=CCCC(C)ON=O              C=CC[CH]C(C)ON=O + [H]              100.2
methoxy             C=CCCC(C)OC                C=CC[CH]C(C)OC + [H]                100.2
sulfooxy            C=CCCC(C)OS(=O)(=O)O       C=CC[CH]C(C)OS(=O)(=O)O + [H]       100.4
fluoro              C=CCCC(C)F                 C=CC[CH]C(C)F + [H]                 100.5
amino               C=CCCC(C)N                 C=CC[CH]C(C)N + [H]                 100.6
acetoxy             C=CCCC(C)OC(C)=O           C=CC[CH]C(C)OC(C)=O + [H]           100.6
ethynyl             C#CC(C)CCC=C               C#CC(C)[CH]CC=C + [H]               100.6
cyano               C=CCCC(C)C#N               C=CC[CH]C(C)C#N + [H]               100.8